A distorted molecule, computed positions (Å), displacements from the relaxed shape (Å), forces (kcal/mol/Å, ±0.2) and work on the way back, half of force times distance (kcal/mol). Atoms in the order of the SMILES, hydrogens last

O=C/C=C/C=C\C(F)(F)F:

15
positions, displacements, forces, work
O 0.254 -3.496 2.175 -0.094 0.081 -0.053 64.7 -859.7 271.4 45.1
C 0.228 -2.575 1.856 0.173 -0.126 -0.044 -139.0 904.2 -233.1 63.9
C 0.404 -1.818 0.582 -0.026 0.035 -0.031 93.2 -202.5 17.6 5.0
C 0.087 -0.646 0.353 0.008 -0.056 0.037 17.6 114.0 -135.1 5.6
C 0.462 0.001 -0.939 0.023 -0.020 0.012 -25.7 97.6 -48.1 1.6
C 0.135 1.416 -1.419 -0.035 0.161 -0.018 11.4 -185.9 125.3 16.3
C -0.697 2.474 -0.826 -0.122 0.123 -0.111 214.4 -95.5 144.9 27.0
F 0.161 3.506 -0.670 -0.044 0.074 -0.085 -20.1 28.0 1.3 -1.4
F -1.106 2.103 0.413 -0.083 0.062 -0.090 -4.8 11.5 8.9 -0.2
F -1.619 2.657 -1.508 0.016 -0.065 -0.065 -209.6 81.6 -141.7 -0.3
H -0.566 -1.658 2.638 -0.042 0.134 0.066 36.3 -20.8 -21.3 2.9
H 0.985 -2.485 -0.108 -0.009 -0.012 -0.035 -9.8 24.5 0.8 0.1
H -0.480 -0.028 0.852 0.004 -0.008 -0.189 -61.4 60.0 83.8 8.3
H 1.009 -0.603 -1.710 0.006 0.014 -0.088 -9.6 16.3 22.5 0.9
H 0.557 1.617 -2.281 0.040 0.068 0.100 42.3 26.8 -97.4 3.1

Sum of the work: 177.8 kcal/mol. Energy above the relaxed shape: 170.4 kcal/mol